Calculated bond dissociation enthalpy by substituent (isolated molecules, 298.15 K, from a machine-learned potential, ±2 kJ/mol)

substituent: molecule; product; bond dissociation enthalpy (kJ/mol)
methoxycarbonyl: COC(=O)CC(C)CC(C)C; C[CH]CC(=O)OC + [CH2]C(C)C; 368
carbamoyl: CC(C)CC(C)CC(N)=O; [CH2]C(C)C + C[CH]CC(N)=O; 366
amino: CC(C)CC(C)CN; [CH2]C(C)C + C[CH]CN; 367
acetamido: CC(=O)NCC(C)CC(C)C; C[CH]CNC(C)=O + [CH2]C(C)C; 370
methylsulfonyl: CC(C)CC(C)CS(C)(=O)=O; [CH2]C(C)C + C[CH]CS(C)(=O)=O; 357

ethynyl: C#CCOC(=O)c1cccc(OC(C)=O)c1; C#CCOC(=O)c1c[c]cc(OC(C)=O)c1 + [H]; 474
methylsulfonyl: CC(=O)Oc1cccc(C(=O)OCS(C)(=O)=O)c1; CC(=O)Oc1c[c]cc(C(=O)OCS(C)(=O)=O)c1 + [H]; 475
cyclopropyl: CC(=O)Oc1cccc(C(=O)OCC2CC2)c1; CC(=O)Oc1c[c]cc(C(=O)OCC2CC2)c1 + [H]; 473
H: COC(=O)c1cccc(OC(C)=O)c1; COC(=O)c1c[c]cc(OC(C)=O)c1 + [H]; 474
vinyl: C=CCOC(=O)c1cccc(OC(C)=O)c1; C=CCOC(=O)c1c[c]cc(OC(C)=O)c1 + [H]; 473

methylsulfonyl: CS(=O)(=O)C1C=CCC=C1; CS(=O)(=O)C1C=[C]CC=C1 + [H]; 462
acetoxy: CC(=O)OC1C=CCC=C1; CC(=O)OC1C=[C]CC=C1 + [H]; 461
4-(trifluoromethyl)phenyl: FC(F)(F)c1ccc(C2C=CCC=C2)cc1; FC(F)(F)c1ccc(C2C=[C]CC=C2)cc1 + [H]; 460
2-furyl: C1=CC(c2ccco2)C=CC1; [C]1=CC(c2ccco2)C=CC1 + [H]; 459
benzyl: C1=CC(Cc2ccccc2)C=CC1; [C]1=CC(Cc2ccccc2)C=CC1 + [H]; 459